# Isomers, calculated (gas phase, 298.15 K, ±0.3 kcal/mol)

## C16H16O

isomer	ΔH relative to the lowest isomer listed (kcal/mol)
OCC/C=C\c1cccc(-c2ccccc2)c1	2.6
OCC/C=C/c1cccc(-c2ccccc2)c1	0.0

## C15H17FN4

isomer	ΔH relative to the lowest isomer listed (kcal/mol)
C#Cc1cnc2c(c1)CCN(/C=N\[C@H]1CC[C@H](F)N1)C2	8.7
C#Cc1cnc2c(c1)CCN(/C=N/[C@H]1CC[C@@H](F)N1)C2	0.2
C#Cc1cnc2c(c1)CCN(/C=N\[C@H]1CC[C@@H](F)N1)C2	9.4
C#Cc1cnc2c(c1)CCN(/C=N/[C@H]1CC[C@H](F)N1)C2	0.0

## C3H8FNO3S

isomer	ΔH relative to the lowest isomer listed (kcal/mol)
COCNS(=O)(=O)CF	6.8
O=S(=O)(CF)NCCO	0.0

## C12H15F

isomer	ΔH relative to the lowest isomer listed (kcal/mol)
F[C@H]1CCCC[C@@H]1c1ccccc1	0.0
F[C@H]1CCCC[C@H]1c1ccccc1	0.2